Tautomeric equilibria (computed, gas phase, 298.15 K, from a machine-learned potential, ±0.5 kcal/mol)

tautomer A: tautomer B; ΔH (A to B) (kcal/mol); ΔG (A to B) (kcal/mol); B at equilibrium (%)
- C#CC1CCCC(C(N)=O)O1: C#CC1CCCC(=C(N)O)O1; 24.8; 24.4; <1
- C#CC1CCCC(C(N)=O)O1: C#CC1CCCC(C(=N)O)O1; 13.0; 13.2; <1
- C#CC1CCCC(C=O)O1: C#CC1CCCC(=CO)O1; 5.3; 5.6; <1
- C#CC1CCCC(OC(C)=O)O1: C#CC1CCCC(OC(=C)O)O1; 23.8; 24.8; <1
- C=CC1CCCC(C(=O)O)O1: C=CC1CCCC(=C(O)O)O1; 23.6; 23.0; <1
- C=CC1CCCC(C(=O)OC)O1: C=CC1CCCC(=C(O)OC)O1; 23.4; 23.1; <1
- C=CC1CCCC(C=O)O1: C=CC1CCCC(=CO)O1; 4.7; 5.3; <1
- C=CC1CCCC(NC(C)=O)O1: C=CC1CCCC(NC(=C)O)O1; 23.6; 24.2; <1
- C=CC1CCCC(NC(C)=O)O1: C=CC1CCCC(N=C(C)O)O1; 12.2; 12.8; <1
- C=CC1CCCC([N+](=O)[O-])O1: C=CC1CCCC(=[N+]([O-])O)O1; 14.2; 13.6; <1
- CC(=O)C1CCCC(C(F)(F)F)O1: CC(O)=C1CCCC(C(F)(F)F)O1; 8.0; 8.2; <1
- CC(=O)C1CCCC(C(F)(F)F)O1: C=C(O)C1CCCC(C(F)(F)F)O1; 11.2; 11.6; <1
- CC(=O)C1CCCC(C)O1: CC(O)=C1CCCC(C)O1; 8.0; 8.2; <1
- CC(=O)C1CCCC(C)O1: C=C(O)C1CCCC(C)O1; 10.8; 11.3; <1
- CC(=O)C1CCCC(F)O1: C=C(O)C1CCCC(F)O1; 11.0; 11.5; <1
- CC(=O)C1CCCC(F)O1: CC(O)=C1CCCC(F)O1; 8.2; 8.3; <1
- CC(=O)C1CCCC(O)O1: CC(O)=C1CCCC(O)O1; 8.7; 8.7; <1
- CC(=O)C1CCCC(O)O1: C=C(O)C1CCCC(O)O1; 10.5; 11.1; <1